Isomers (computed, isolated molecules, 298.15 K):

C7H9ClO2 (±0.02 eV):

| isomer | ΔH relative to the lowest isomer listed (eV) |
| --- | --- |
| C#C[C@H](O)CC(=O)CCCl | 1.416 |
| O=C1[C@H](Cl)CC[C@H]1[C@@H]1CO1 | 0.749 |
| CC(=O)O/C=C\[C@H]1C[C@H]1Cl | 0.672 |
| C=CCOC(=O)/C=C/CCl | 0.484 |
| C=C(C)[C@H](O)/C=C/C(=O)Cl | 0.447 |
| O=C(O)C/C=C(\Cl)C1CC1 | 0.200 |
| CC(=O)CCC(=O)/C=C/Cl | 0.027 |
| C=C(C)/C(O)=C/C(=O)CCl | 0.000 |

C4H5BrN2O2 (±0.018 eV):

| isomer | ΔH relative to the lowest isomer listed (eV) |
| --- | --- |
| O[C@H](Br)Oc1cnc[nH]1 | 1.368 |
| NC(=O)[C@H]1NC(=O)[C@H]1Br | 0.656 |
| NC(=O)[C@H]1C(=O)N[C@@H]1Br | 0.424 |
| N[C@H]1C(=O)NC(=O)[C@@H]1Br | 0.000 |

C10H16O2S (±0.01 eV):

| isomer | ΔH relative to the lowest isomer listed (eV) |
| --- | --- |
| C=C[C@H](OC/C=C\[S@@](C)=O)C1CC1 | 0.167 |
| C=C[C@H](OC/C=C\[S@](C)=O)C1CC1 | 0.132 |
| C=C[C@H](OC/C=C/[S@@](C)=O)C1CC1 | 0.015 |
| C=C[C@H](OC/C=C/[S@](C)=O)C1CC1 | 0.000 |

C8H5Cl2N (±0.02 eV):

| isomer | ΔH relative to the lowest isomer listed (eV) |
| --- | --- |
| N#Cc1ccc(C(Cl)Cl)cc1 | 0.459 |
| Clc1ccc2c(Cl)c[nH]c2c1 | 0.054 |
| Clc1cc2cccc(Cl)c2[nH]1 | 0.000 |